Conformers (computed, isolated molecules, atoms numbered as in the SMILES, hydrogens last, machine-learned potential, ±0.4 kJ/mol)

**CO[C@@H]1[C@@H]2CC[C@@H](C(F)F)[C@H]2[C@H]1N(C)CO**

| conformer | shape | energy above the lowest (kJ/mol) |
| --- | --- | --- |
| 1 | C1-O2-C3-C4 -82°; C6-C7-C8-F9 -52°; C11-C12-N13-C14 149°; C12-N13-C15-O16 163°; N13-C15-O16-H35 -71° | 0.0 |
| 2 | C1-O2-C3-C4 -180°; C6-C7-C8-F9 -52°; C11-C12-N13-C14 -93°; C12-N13-C15-O16 -85°; N13-C15-O16-H35 -54° | 8.6 |
| 3 | C1-O2-C3-C4 179°; C6-C7-C8-F9 -168°; C11-C12-N13-C14 -94°; C12-N13-C15-O16 55°; N13-C15-O16-H35 168° | 9.1 |
| 4 | C1-O2-C3-C4 178°; C6-C7-C8-F9 -167°; C11-C12-N13-C14 141°; C12-N13-C15-O16 -71°; N13-C15-O16-H35 168° | 11.8 |
| 5 | C1-O2-C3-C4 -83°; C6-C7-C8-F9 64°; C11-C12-N13-C14 -94°; C12-N13-C15-O16 -86°; N13-C15-O16-H35 -44° | 14.4 |

**CO[C@@H]1[C@@H]2CCC[C@@H]2[C@H](C(N)=O)[C@H]1OCc1nnn[nH]1**

| conformer | shape | energy above the lowest (kJ/mol) |
| --- | --- | --- |
| 1 | C1-O2-C3-C4 -72°; C8-C9-C10-N11 74°; C9-C10-N11-H34 -179°; C9-C13-O14-C15 -166°; C13-O14-C15-C16 76°; hydrogen bond N20-H···O12 1.79 Å | 0.0 |
| 2 | C1-O2-C3-C4 -68°; C8-C9-C10-N11 76°; C9-C10-N11-H34 5°; C9-C13-O14-C15 -165°; C13-O14-C15-C16 81°; hydrogen bond N20-H···O12 1.80 Å | 2.4 |
| 3 | C1-O2-C3-C4 -74°; C8-C9-C10-N11 81°; C9-C10-N11-H34 179°; C9-C13-O14-C15 -105°; C13-O14-C15-C16 -87°; hydrogen bond N20-H···O2 1.82 Å | 5.1 |
| 4 | C1-O2-C3-C4 -167°; C8-C9-C10-N11 40°; C9-C10-N11-H34 179°; C9-C13-O14-C15 -166°; C13-O14-C15-C16 70°; hydrogen bond N20-H···O12 1.80 Å | 11.7 |
| 5 | C1-O2-C3-C4 -68°; C8-C9-C10-N11 92°; C9-C10-N11-H34 175°; C9-C13-O14-C15 179°; C13-O14-C15-C16 58°; hydrogen bond N20-H···O2 2.01 Å | 21.7 |

**CO[C@@H]1[C@@H]2CCC[C@H]2C[C@@H]2[C@H]1C[C@@H]2O[C@H](O)NC(C)=O**

| conformer | shape | energy above the lowest (kJ/mol) |
| --- | --- | --- |
| 1 | C1-O2-C3-C4 -156°; C12-C13-O14-C15 85°; C13-O14-C15-O16 -67°; O14-C15-O16-H41 -177°; O14-C15-N17-C18 175°; hydrogen bond O16-H···O20 2.08 Å | 0.0 |
| 2 | C1-O2-C3-C4 -155°; C12-C13-O14-C15 165°; C13-O14-C15-O16 -171°; O14-C15-O16-H41 37°; O14-C15-N17-C18 -99° | 1.0 |
| 3 | C1-O2-C3-C4 -155°; C12-C13-O14-C15 166°; C13-O14-C15-O16 -171°; O14-C15-O16-H41 36°; O14-C15-N17-C18 -99° | 1.3 |
| 4 | C1-O2-C3-C4 -157°; C12-C13-O14-C15 165°; C13-O14-C15-O16 -173°; O14-C15-O16-H41 35°; O14-C15-N17-C18 -100° | 1.7 |

**CO[C@@H]1[C@@H]2CCC[C@H]2C[C@@H]2[C@H]1C[C@H]2O[C@H](O)NC(C)=O**

| conformer | shape | energy above the lowest (kJ/mol) |
| --- | --- | --- |
| 1 | C1-O2-C3-C4 -157°; C12-C13-O14-C15 -170°; C13-O14-C15-O16 -68°; O14-C15-O16-H41 -178°; O14-C15-N17-C18 177°; hydrogen bond O16-H···O20 2.09 Å | 0.0 |
| 2 | C1-O2-C3-C4 -156°; C12-C13-O14-C15 -95°; C13-O14-C15-O16 -167°; O14-C15-O16-H41 34°; O14-C15-N17-C18 -95° | 5.9 |
| 3 | C1-O2-C3-C4 -157°; C12-C13-O14-C15 -95°; C13-O14-C15-O16 -167°; O14-C15-O16-H41 34°; O14-C15-N17-C18 -98° | 6.0 |
| 4 | C1-O2-C3-C4 -155°; C12-C13-O14-C15 172°; C13-O14-C15-O16 -132°; O14-C15-O16-H41 29°; O14-C15-N17-C18 -81° | 8.3 |
| 5 | C1-O2-C3-C4 -157°; C12-C13-O14-C15 174°; C13-O14-C15-O16 -169°; O14-C15-O16-H41 -70°; O14-C15-N17-C18 76°; hydrogen bond O16-H···O20 1.95 Å | 9.0 |